# Vibrations of CN(C)[C@](N)(O)CC1CCC1, C8H18N2O (computed, gas phase, harmonic)

Frequencies (harmonic, cm-1): 49, 75, 100, 131, 180, 221, 237, 255, 271, 296, 308, 352, 387, 411, 427, 468, 514, 564, 617, 643, 770, 784, 802, 877, 890, 910, 921, 942, 962, 996, 1004, 1043, 1071, 1083, 1114, 1126, 1144, 1177, 1195, 1210, 1224, 1246, 1258, 1268, 1270, 1281, 1293, 1299, 1328, 1362, 1386, 1414, 1437, 1468, 1478, 1482, 1490, 1502, 1512, 1516, 1519, 1533, 1638, 2969, 2986, 3035, 3043, 3049, 3065, 3068, 3091, 3092, 3097, 3101, 3113, 3130, 3141, 3159, 3516, 3611, 3809
Zero-point energy: 165.6 kcal/mol
Entropy at 298.15 K (vibrations below 60 cm^-1 counted as 60): 451.2 J/(mol K)
Rotational constants (GHz): 2.398, 0.591, 0.544